## Bond lengths and angles (calculated, isolated molecules, atoms numbered as in the SMILES, hydrogens last)

### C[C@H](O[C@H]1c2nonc2C[C@@H]1Cl)[C@@H](N)C(N)=O

bond: length (Å)
C1-C2: 1.515
C2-O3: 1.436
O3-C4: 1.412
C4-C5: 1.501
C5:N6: 1.297
N6:O7: 1.379
O7:N8: 1.390
N8:C9: 1.296
C9-C10: 1.492
C10-C11: 1.547
C11-Cl12: 1.793
C2-C13: 1.529
C13-N14: 1.458
C13-C15: 1.530
C15-N16: 1.343
C15=O17: 1.223
C11-C4: 1.568
C9:C5: 1.411
C1-H18: 1.087
C1-H19: 1.090
C1-H20: 1.089
C2-H21: 1.090
C4-H22: 1.086
C10-H23: 1.090
C10-H24: 1.085
C11-H25: 1.083
C13-H26: 1.093
N14-H27: 1.009
N14-H28: 1.014
N16-H29: 1.005
N16-H30: 1.003

angle: value (degrees)
C1-C2-O3: 110.1
C1-C2-C13: 112.2
O3-C2-C13: 105.6
C2-O3-C4: 118.5
O3-C4-C5: 115.7
O3-C4-C11: 113.6
C5-C4-C11: 100.2
C4-C5-N6: 137.8
C4-C5-C9: 112.2
N6-C5-C9: 110.0
C5-N6-O7: 104.2
N6-O7-N8: 111.8
O7-N8-C9: 104.1
N8-C9-C10: 138.3

### N#CC(=O)c1cc(NCCl)cc(Sc2cccc3ccccc23)c1

bond: length (Å)
N1#C2: 1.157
C2-C3: 1.481
C3=O4: 1.209
C3-C5: 1.477
C5:C6: 1.392
C6:C7: 1.391
C7-N8: 1.395
N8-C9: 1.406
C9-Cl10: 1.830
C7:C11: 1.398
C11:C12: 1.391
C12-S13: 1.766
S13-C14: 1.769
C14:C15: 1.375
C15:C16: 1.412
C16:C17: 1.369
C17:C18: 1.417
C18:C19: 1.416
C19:C20: 1.370
C20:C21: 1.411
C21:C22: 1.371
C22:C23: 1.416
C12:C24: 1.395
C24:C5: 1.393
C23:C14: 1.429
C23:C18: 1.421
C6-H25: 1.082
N8-H26: 1.006
C9-H27: 1.083
C9-H28: 1.084
C11-H29: 1.079
C15-H30: 1.081
C16-H31: 1.081
C17-H32: 1.082
C19-H33: 1.082
C20-H34: 1.081
C21-H35: 1.081
C22-H36: 1.081
C24-H37: 1.082

angle: value (degrees)
N1-C2-C3: 179.4
C2-C3-O4: 118.9
C2-C3-C5: 116.3
O4-C3-C5: 124.8
C3-C5-C6: 117.7
C3-C5-C24: 120.8
C6-C5-C24: 121.5
C5-C6-C7: 119.4
C6-C7-N8: 119.1
C6-C7-C11: 119.6
N8-C7-C11: 121.3
C7-N8-C9: 121.9
N8-C9-Cl10: 114.6
C7-C11-C12: 120.5

### C=CCc1cccc(C=O)c1

bond: length (Å)
C1=C2: 1.331
C2-C3: 1.506
C3-C4: 1.502
C4:C5: 1.398
C5:C6: 1.389
C6:C7: 1.390
C7:C8: 1.392
C8-C9: 1.478
C9=O10: 1.210
C8:C11: 1.395
C11:C4: 1.388
C1-H12: 1.081
C1-H13: 1.080
C2-H14: 1.084
C3-H15: 1.093
C3-H16: 1.092
C5-H17: 1.083
C6-H18: 1.080
C7-H19: 1.083
C9-H20: 1.105
C11-H21: 1.082

angle: value (degrees)
C1-C2-C3: 125.8
C2-C3-C4: 114.2
C3-C4-C5: 120.4
C3-C4-C11: 120.9
C5-C4-C11: 118.6
C4-C5-C6: 121.2
C5-C6-C7: 119.7
C6-C7-C8: 119.7
C7-C8-C9: 119.2
C7-C8-C11: 120.3
C9-C8-C11: 120.4
C8-C9-O10: 124.5
C8-C11-C4: 120.5

### O=C1C[C@H]([N+](=O)[O-])CCN1S

bond: length (Å)
O1=C2: 1.221
C2-C3: 1.516
C3-C4: 1.516
C4-N5: 1.502
N5=O6: 1.221
N5-O7: 1.220
C4-C8: 1.514
C8-C9: 1.516
C9-N10: 1.459
N10-S11: 1.723
N10-C2: 1.361
C3-H12: 1.087
C3-H13: 1.091
C4-H14: 1.087
C8-H15: 1.089
C8-H16: 1.089
C9-H17: 1.094
C9-H18: 1.090
S11-H19: 1.344

angle: value (degrees)
O1-C2-C3: 120.4
O1-C2-N10: 122.2
C3-C2-N10: 117.3
C2-C3-C4: 113.3
C3-C4-N5: 109.1
C3-C4-C8: 109.7
N5-C4-C8: 109.9
C4-N5-O6: 117.0
C4-N5-O7: 117.4
O6-N5-O7: 125.5
C4-C8-C9: 108.4
C8-C9-N10: 111.6
C9-N10-S11: 114.3
C9-N10-C2: 125.8

### O=S(=O)(N[C@H]1C[C@H](Cl)CO1)[C@H]1CCN[C@@H]2CCCN[C@@H]2C1

bond: length (Å)
O1=S2: 1.427
S2=O3: 1.429
S2-N4: 1.642
N4-C5: 1.429
C5-C6: 1.524
C6-C7: 1.515
C7-Cl8: 1.792
C7-C9: 1.519
C9-O10: 1.424
S2-C11: 1.793
C11-C12: 1.529
C12-C13: 1.528
C13-N14: 1.457
N14-C15: 1.463
C15-C16: 1.528
C16-C17: 1.527
C17-C18: 1.527
C18-N19: 1.461
N19-C20: 1.459
C20-C21: 1.528
O10-C5: 1.438
C21-C11: 1.530
C20-C15: 1.542
N4-H22: 1.010
C5-H23: 1.090
C6-H24: 1.093
C6-H25: 1.085
C7-H26: 1.085
C9-H27: 1.095
C9-H28: 1.087
C11-H29: 1.094
C12-H30: 1.089
C12-H31: 1.089
C13-H32: 1.098
C13-H33: 1.091
N14-H34: 1.010
C15-H35: 1.099
C16-H36: 1.093
C16-H37: 1.093
C17-H38: 1.093
C17-H39: 1.091
C18-H40: 1.094
C18-H41: 1.090
N19-H42: 1.015
C20-H43: 1.096
C21-H44: 1.091
C21-H45: 1.093

angle: value (degrees)
O1-S2-O3: 121.5
O1-S2-N4: 104.6
O1-S2-C11: 107.4
O3-S2-N4: 106.4
O3-S2-C11: 107.9
N4-S2-C11: 108.4
S2-N4-C5: 123.2
N4-C5-C6: 112.6
N4-C5-O10: 111.5
C6-C5-O10: 105.0
C5-C6-C7: 102.4
C6-C7-Cl8: 110.2
C6-C7-C9: 101.3
Cl8-C7-C9: 110.5